## Enthalpies of homolysis of C=CC(CC)OC(=O)CCC#N (computed, isolated molecules, 298.15 K, ±0.5 kcal/mol)

bond,radicals formed,enthalpy of homolysis (kcal/mol)
C-C,vinyl radical ([CH]=C) + CC[CH]OC(=O)CCC#N,99.9
C-C,C=C[CH]OC(=O)CCC#N + ethyl radical ([CH2]C),75.0
C-C,[CH2]C(C=C)OC(=O)CCC#N + methyl radical ([CH3]),91.4
C-O,C=C[CH]CC + N#CCCC([O])=O,78.8
C-O,C=CC([O])CC + N#CCC[C]=O,102.0
C-C,C=CC(CC)O[C]=O + [CH2]CC#N,93.7
C-C,[CH2]C(=O)OC(C=C)CC + [CH2]C#N,79.7
C-C,[CH2]CC(=O)OC(C=C)CC + [C]#N,120.8
C-H,[CH]=CC(CC)OC(=O)CCC#N + hydrogen atom ([H]),111.8
C-H,C=[C]C(CC)OC(=O)CCC#N + hydrogen atom ([H]),109.7
C-H,C=C[C](CC)OC(=O)CCC#N + hydrogen atom ([H]),85.7
C-H,C=CC([CH]C)OC(=O)CCC#N + hydrogen atom ([H]),99.7
C-H,[CH2]CC(C=C)OC(=O)CCC#N + hydrogen atom ([H]),102.0
C-H,C=CC(CC)OC(=O)[CH]CC#N + hydrogen atom ([H]),96.2
C-H,C=CC(CC)OC(=O)C[CH]C#N + hydrogen atom ([H]),93.7